Calculated bond dissociation enthalpies (gas phase, 298.15 K, ±0.5 kcal/mol):

CC(C)(C)CNC(=O)OCF

bond: radicals formed | bond dissociation enthalpy (kcal/mol)
- C-F: [CH2]OC(=O)NCC(C)(C)C + [F] | 115.9
- N-H: CC(C)(C)C[N]C(=O)OCF + [H] | 108.5
- C-N: CC(C)(C)C[NH] + O=[C]OCF | 103.3
- C-H: [CH2]C(C)(C)CNC(=O)OCF + [H] | 102.5
- C-H: CC(C)(C)CNC(=O)O[CH]F + [H] | 101.9
- C-N: [CH2]C(C)(C)C + [NH]C(=O)OCF | 99.6
- C-H: CC(C)(C)[CH]NC(=O)OCF + [H] | 97.1
- C-O: CC(C)(C)CN[C]=O + [O]CF | 95.1
- C-O: CC(C)(C)CNC([O])=O + [CH2]F | 94.7
- C-C: [CH3] + C[C](C)CNC(=O)OCF | 88.7
- C-C: C[C](C)C + [CH2]NC(=O)OCF | 82.6

CC(C)(C)CNC(=O)OCO

- N-H: CC(C)(C)C[N]C(=O)OCO + [H] | 108.3
- O-H: CC(C)(C)CNC(=O)OC[O] + [H] | 107.6
- C-N: CC(C)(C)C[NH] + O=[C]OCO | 103.9
- C-H: [CH2]C(C)(C)CNC(=O)OCO + [H] | 102.1
- C-O: [CH2]OC(=O)NCC(C)(C)C + [OH] | 101.4
- C-O: CC(C)(C)CN[C]=O + [O]CO | 99.5
- C-N: [CH2]C(C)(C)C + [NH]C(=O)OCO | 99.3
- C-H: CC(C)(C)CNC(=O)O[CH]O + [H] | 98.0
- C-H: CC(C)(C)[CH]NC(=O)OCO + [H] | 95.4
- C-O: CC(C)(C)CNC([O])=O + [CH2]O | 93.7
- C-C: [CH3] + C[C](C)CNC(=O)OCO | 88.3
- C-C: C[C](C)C + [CH2]NC(=O)OCO | 82.4

CC(C)(C)CNC(=O)OC[N+](=O)[O-]

- N-H: CC(C)(C)C[N]C(=O)OC[N+](=O)[O-] + [H] | 108.5
- C-N: CC(C)(C)C[NH] + O=[C]OC[N+](=O)[O-] | 106.9
- C-H: [CH2]C(C)(C)CNC(=O)OC[N+](=O)[O-] + [H] | 102.2
- C-N: [CH2]C(C)(C)C + [NH]C(=O)OC[N+](=O)[O-] | 100.3
- C-O: CC(C)(C)CN[C]=O + [O]C[N+](=O)[O-] | 99.7
- C-H: CC(C)(C)CNC(=O)O[CH][N+](=O)[O-] + [H] | 96.8
- C-H: CC(C)(C)[CH]NC(=O)OC[N+](=O)[O-] + [H] | 95.7
- C-O: CC(C)(C)CNC([O])=O + [CH2][N+](=O)[O-] | 88.5
- C-C: [CH3] + C[C](C)CNC(=O)OC[N+](=O)[O-] | 87.7
- C-C: C[C](C)C + [CH2]NC(=O)OC[N+](=O)[O-] | 83.0
- C-N: [CH2]OC(=O)NCC(C)(C)C + O=[N+][O-] | 59.8